**Computed vibrations (gas phase, harmonic)**

COC(=O)c1ccc(Cl)cc1, C8H7ClO2

Harmonic vibrations (cm^-1): 52, 75, 135, 146, 165, 276, 286, 298, 348, 416, 480, 485, 534, 638, 697, 739, 776, 840, 848, 869, 983, 998, 1006, 1037, 1118, 1119, 1146, 1186, 1192, 1226, 1310, 1322, 1333, 1430, 1479, 1496, 1508, 1529, 1621, 1645, 1780, 3068, 3151, 3182, 3207, 3210, 3220, 3225
Zero-point energy: 351.9 kJ/mol
Entropy at 298.15 K (vibrations below 60 cm^-1 counted as 60): 417.1 J/(mol K)
Rotational constants (GHz): 3.488, 0.422, 0.377

C=CC1=C[C@H]1B(O)O, C5H7BO2

Harmonic vibrations (cm^-1): 53, 75, 142, 195, 229, 314, 372, 500, 535, 554, 591, 631, 652, 708, 746, 800, 939, 949, 962, 1004, 1027, 1040, 1054, 1082, 1194, 1279, 1312, 1388, 1436, 1449, 1642, 1821, 3087, 3154, 3178, 3254, 3290, 3851, 3856
Zero-point energy: 301.1 kJ/mol
Entropy at 298.15 K (vibrations below 60 cm^-1 counted as 60): 380.5 J/(mol K)
Rotational constants (GHz): 3.302, 1.333, 1.187

C=C[C@H](OC/C=C\N(C)C)[N+](=O)[O-], C8H14N2O3

Harmonic vibrations (cm^-1): 32, 43, 63, 69, 92, 122, 154, 166, 211, 230, 262, 278, 302, 317, 350, 402, 422, 449, 484, 582, 618, 687, 718, 776, 796, 830, 883, 936, 965, 968, 982, 995, 1012, 1061, 1093, 1125, 1138, 1171, 1177, 1200, 1264, 1303, 1304, 1310, 1320, 1353, 1387, 1395, 1426, 1451, 1462, 1469, 1488, 1490, 1506, 1520, 1526, 1545, 1614, 1698, 1700, 3007, 3015, 3083, 3089, 3095, 3101, 3125, 3127, 3139, 3153, 3154, 3173, 3190, 3248
Zero-point energy: 588.5 kJ/mol
Entropy at 298.15 K (vibrations below 60 cm^-1 counted as 60): 502.4 J/(mol K)
Rotational constants (GHz): 1.216, 0.538, 0.501

N#C[C@](N)(Cc1ccccc1)c1cccs1, C13H12N2S

Harmonic vibrations (cm^-1): 34, 39, 62, 78, 107, 137, 159, 215, 256, 269, 325, 344, 399, 414, 418, 447, 489, 506, 563, 582, 616, 628, 647, 703, 715, 716, 764, 780, 807, 853, 862, 864, 883, 887, 922, 935, 948, 992, 1009, 1019, 1032, 1051, 1071, 1092, 1105, 1124, 1174, 1203, 1210, 1235, 1256, 1277, 1307, 1338, 1364, 1368, 1390, 1478, 1481, 1489, 1534, 1577, 1632, 1653, 1655, 2275, 3061, 3117, 3174, 3181, 3189, 3198, 3209, 3211, 3226, 3252, 3493, 3584
Zero-point energy: 578.2 kJ/mol
Entropy at 298.15 K (vibrations below 60 cm^-1 counted as 60): 500.1 J/(mol K)
Rotational constants (GHz): 1.180, 0.273, 0.243

COC(=O)C(C)(C)CN(C)C, C8H17NO2

Harmonic vibrations (cm^-1): 54, 61, 85, 142, 165, 180, 200, 222, 252, 264, 265, 281, 315, 334, 339, 368, 400, 426, 498, 518, 629, 786, 821, 870, 891, 955, 968, 1001, 1039, 1047, 1069, 1081, 1122, 1164, 1181, 1186, 1200, 1220, 1233, 1276, 1308, 1310, 1360, 1398, 1408, 1430, 1444, 1470, 1477, 1487, 1489, 1493, 1495, 1496, 1505, 1507, 1508, 1515, 1518, 1521, 1784, 2935, 2943, 2950, 3037, 3049, 3055, 3062, 3076, 3085, 3115, 3124, 3126, 3127, 3129, 3143, 3148, 3176
Zero-point energy: 653.9 kJ/mol
Entropy at 298.15 K (vibrations below 60 cm^-1 counted as 60): 471.2 J/(mol K)
Rotational constants (GHz): 1.422, 0.848, 0.698

CCC[C@]1(C(C)C)CCN[C@]2(OCOC)CNCO[C@@H]12, C15H30N2O3

Harmonic vibrations (cm^-1): 40, 56, 71, 78, 100, 123, 128, 149, 156, 174, 186, 200, 211, 234, 242, 249, 258, 269, 284, 313, 313, 330, 348, 381, 383, 417, 433, 440, 443, 483, 502, 548, 571, 609, 636, 661, 690, 725, 740, 753, 776, 826, 859, 876, 912, 920, 925, 934, 951, 955, 974, 989, 1009, 1025, 1026, 1049, 1070, 1081, 1082, 1105, 1109, 1114, 1120, 1133, 1141, 1169, 1180, 1185, 1187, 1198, 1202, 1216, 1222, 1239, 1251, 1269, 1277, 1297, 1320, 1329, 1342, 1344, 1353, 1363, 1367, 1374, 1381, 1386, 1401, 1406, 1414, 1414, 1417, 1420, 1425, 1434, 1474, 1482, 1488, 1489, 1492, 1496, 1498, 1501, 1505, 1506, 1507, 1509, 1510, 1514, 1519, 1520, 1528, 1530, 2950, 2997, 3002, 3003, 3012, 3019, 3031, 3031, 3034, 3038, 3043, 3053, 3073, 3079, 3081, 3086, 3086, 3092, 3102, 3106, 3109, 3110, 3112, 3114, 3131, 3132, 3149, 3150, 3536, 3553
Zero-point energy: 1194.8 kJ/mol
Entropy at 298.15 K (vibrations below 60 cm^-1 counted as 60): 611.6 J/(mol K)
Rotational constants (GHz): 0.563, 0.239, 0.229